**Bonds broken and formed (calculated, gas phase, 298.15 K, bond dissociation enthalpies in kcal/mol, machine-learned potential, ±0.5 kcal/mol)**

N#CCCC=C=O + S -> N#CCS + CC=C=O
Broken: C-C in N#CCCC=C=O 71.6, S-H in S 90.9
Formed: C-S in N#CCS 64.4, C-H in CC=C=O 90.1
ΔH = 162.5 - 154.5 = 8.0 kcal/mol